Conformers of COC(=O)C[SiH2]CF, computed (gas phase, atoms numbered as in the SMILES, hydrogens last, machine-learned potential, ±0.004 eV):

{"conformer": "1", "shape": "C1-O2-C3-O4 1°; O2-C3-C5-Si6 112°; C3-C5-Si6-C7 73°; C5-Si6-C7-F8 62°", "delta_e_ev": 0.000}
{"conformer": "2", "shape": "C1-O2-C3-O4 -4°; O2-C3-C5-Si6 -83°; C3-C5-Si6-C7 -34°; C5-Si6-C7-F8 72°", "delta_e_ev": 0.023}
{"conformer": "3", "shape": "C1-O2-C3-O4 0°; O2-C3-C5-Si6 158°; C3-C5-Si6-C7 -54°; C5-Si6-C7-F8 -53°", "delta_e_ev": 0.029}
{"conformer": "4", "shape": "C1-O2-C3-O4 -1°; O2-C3-C5-Si6 -97°; C3-C5-Si6-C7 174°; C5-Si6-C7-F8 56°", "delta_e_ev": 0.041}